Calculated geometry and vibrations (gas phase, Å, at the energy minimum)

O[C@@H]1O[C@@H]1[SiH3], C2H6O2Si:

11
C2H6O2Si
O -1.5259 0.0367 -0.9785
C -1.0984 -0.7039 0.1015
O -0.8689 -0.0190 1.3074
C 0.2791 -0.5272 0.5429
Si 1.4019 0.7808 -0.1940
H -2.4735 0.1703 -0.9042
H -1.5965 -1.6595 0.2246
H 0.7433 -1.3888 1.0151
H 2.4092 1.1367 0.8236
H 2.0965 0.2031 -1.3612
H 0.6332 1.9709 -0.5773

Harmonic vibrations (cm^-1): 65, 173, 224, 275, 459, 531, 573, 684, 758, 806, 915, 938, 958, 969, 1032, 1113, 1175, 1255, 1302, 1355, 1487, 2256, 2259, 2303, 3110, 3137, 3837
Zero-point energy: 203.0 kJ/mol
Entropy at 298.15 K (vibrations below 60 cm^-1 counted as 60): 331.7 J/(mol K)
Rotational constants (GHz): 7.100, 2.956, 2.398

O[C@@H]1O[C@H]1[SiH3], C2H6O2Si:

11
C2H6O2Si
O 0.4962 2.3946 0.3112
C 0.5737 1.1064 -0.1556
O -0.2569 0.7579 -1.2284
C -0.4744 0.1035 0.0775
Si -0.1162 -1.7294 0.0942
H -0.4229 2.6729 0.2673
H 1.6114 0.8131 -0.2461
H -1.3604 0.4808 0.5823
H -0.1266 -2.2157 1.4875
H -1.1380 -2.4513 -0.6841
H 1.2140 -1.9329 -0.5059

Harmonic vibrations (cm^-1): 126, 163, 203, 281, 380, 537, 598, 648, 778, 835, 915, 940, 961, 967, 1054, 1098, 1170, 1258, 1302, 1356, 1479, 2257, 2268, 2273, 3104, 3175, 3821
Zero-point energy: 203.0 kJ/mol
Entropy at 298.15 K (vibrations below 60 cm^-1 counted as 60): 328.3 J/(mol K)
Rotational constants (GHz): 11.655, 2.126, 1.987

OC[C@@H]1O[C@@H]1[C@@H]1CO1, C5H8O3:

16
C5H8O3
O 2.1384 -0.4514 -2.0139
C 0.8954 0.0865 -1.5885
C 1.0562 0.7741 -0.2678
O 1.1166 -0.0842 0.8889
C 0.0309 0.8266 0.7787
C -1.3427 0.2527 0.6877
C -1.6752 -0.9827 1.3963
O -1.5318 -0.9598 -0.0277
H 2.3686 -1.1545 -1.4027
H 0.6087 0.8180 -2.3430
H 0.1269 -0.6803 -1.5256
H 1.8163 1.5487 -0.2558
H 0.0818 1.6630 1.4713
H -2.1250 0.9895 0.5379
H -2.6845 -1.1426 1.7505
H -0.8806 -1.5036 1.9138

Harmonic vibrations (cm^-1): 73, 88, 154, 205, 251, 324, 367, 476, 562, 659, 746, 820, 870, 920, 952, 981, 1021, 1076, 1101, 1109, 1142, 1164, 1173, 1178, 1240, 1280, 1296, 1361, 1402, 1423, 1450, 1506, 1515, 1529, 3073, 3107, 3121, 3127, 3136, 3143, 3222, 3836
Zero-point energy: 342.0 kJ/mol
Entropy at 298.15 K (vibrations below 60 cm^-1 counted as 60): 369.2 J/(mol K)
Rotational constants (GHz): 4.134, 1.387, 1.222

OC[C@@H]1O[C@H]1[C@@H]1CO1, C5H8O3:

16
C5H8O3
O -0.7405 1.6995 -2.0089
C -1.6915 0.8642 -1.3906
C -1.1691 0.2701 -0.1104
O -0.3942 1.1772 0.6877
C 0.2547 0.0358 0.0979
C 0.7262 -0.9813 1.0695
C 2.1547 -1.2210 1.2569
O 1.3545 -2.1209 0.4839
H -0.4322 2.3094 -1.3317
H -1.9284 0.0675 -2.0943
H -2.6144 1.4118 -1.1747
H -1.8757 -0.3266 0.4578
H 0.9371 0.2707 -0.7107
H 0.0464 -1.1986 1.8861
H 2.5084 -1.6200 2.1979
H 2.8641 -0.6378 0.6836

Harmonic vibrations (cm^-1): 72, 104, 146, 198, 275, 354, 385, 437, 507, 650, 804, 857, 874, 893, 940, 992, 1000, 1094, 1113, 1142, 1145, 1160, 1170, 1208, 1226, 1273, 1280, 1305, 1375, 1432, 1440, 1511, 1520, 1551, 3015, 3101, 3116, 3131, 3142, 3160, 3214, 3801
Zero-point energy: 341.6 kJ/mol
Entropy at 298.15 K (vibrations below 60 cm^-1 counted as 60): 368.4 J/(mol K)
Rotational constants (GHz): 5.249, 1.074, 1.048

OC[C@@H]1O[C@H]1[C@H]1CO1, C5H8O3:

16
C5H8O3
O -1.6689 1.2155 -1.9200
C -2.0207 0.9690 -0.5774
C -0.8658 0.4297 0.2200
O 0.3917 1.0642 -0.0631
C 0.2219 -0.3174 -0.4051
C 1.0369 -1.2868 0.3798
C 2.2633 -0.8674 1.0560
O 1.0550 -1.0994 1.7895
H -0.8663 1.7459 -1.8972
H -2.3841 1.8810 -0.0935
H -2.8345 0.2451 -0.5840
H -1.0382 0.2646 1.2774
H 0.1673 -0.5068 -1.4709
H 0.9427 -2.3201 0.0639
H 2.5511 0.1726 0.9917
H 3.0487 -1.5897 1.2329

Harmonic vibrations (cm^-1): 86, 118, 168, 208, 226, 324, 435, 480, 630, 660, 763, 820, 887, 902, 935, 993, 1012, 1080, 1096, 1124, 1142, 1157, 1169, 1177, 1228, 1270, 1288, 1337, 1384, 1436, 1438, 1510, 1515, 1526, 3016, 3100, 3123, 3136, 3153, 3156, 3226, 3799
Zero-point energy: 342.3 kJ/mol
Entropy at 298.15 K (vibrations below 60 cm^-1 counted as 60): 363.1 J/(mol K)
Rotational constants (GHz): 6.377, 1.135, 1.102

OC[C@@H]1O[C@@H]1Cc1ccccc1, C10H12O2:

24
C10H12O2
O -1.6969 -2.1375 1.1575
C -2.3686 -0.9225 0.9120
C -2.2912 -0.4776 -0.5281
O -2.2103 -1.5319 -1.5003
C -1.1251 -0.5886 -1.4022
C 0.2354 -1.0896 -0.9867
C 1.0162 0.0162 -0.3250
C 1.6636 0.9910 -1.0838
C 2.3413 2.0371 -0.4670
C 2.3814 2.1191 0.9205
C 1.7429 1.1490 1.6859
C 1.0632 0.1059 1.0664
H -1.9142 -2.7154 0.4188
H -3.4257 -1.0087 1.1820
H -1.9216 -0.1633 1.5537
H -3.0166 0.2907 -0.7795
H -1.1040 0.1043 -2.2387
H 0.7602 -1.4406 -1.8767
H 0.1251 -1.9240 -0.3018
H 1.6429 0.9268 -2.1647
H 2.8413 2.7837 -1.0681
H 2.9120 2.9289 1.4009
H 1.7784 1.2013 2.7652
H 0.5703 -0.6542 1.6597

Harmonic vibrations (cm^-1): 31, 52, 82, 134, 178, 244, 265, 335, 362, 413, 437, 447, 508, 587, 629, 688, 716, 754, 776, 811, 834, 866, 930, 948, 969, 993, 996, 1009, 1019, 1051, 1060, 1089, 1112, 1156, 1163, 1173, 1199, 1225, 1232, 1242, 1305, 1333, 1338, 1364, 1370, 1413, 1449, 1488, 1492, 1511, 1520, 1533, 1633, 1654, 3013, 3056, 3091, 3109, 3122, 3153, 3166, 3172, 3185, 3194, 3206, 3788
Zero-point energy: 528.6 kJ/mol
Entropy at 298.15 K (vibrations below 60 cm^-1 counted as 60): 430.5 J/(mol K)
Rotational constants (GHz): 1.896, 0.583, 0.501